## Bond dissociation enthalpy by substituent, computed (gas phase, 298.15 K, ±0.6 kcal/mol)

substituent: molecule | product | bond dissociation enthalpy (kcal/mol)
- H: 2-sulfooxyfuran, O=S(=O)(O)Oc1ccco1 | O=S(=O)(O)Oc1c[c]co1 + [H] | 120.5
- formyl: O=Cc1ccc(OS(=O)(=O)O)o1 | O=Cc1[c]cc(OS(=O)(=O)O)o1 + [H] | 120.6
- methoxycarbonyl: COC(=O)c1ccc(OS(=O)(=O)O)o1 | COC(=O)c1[c]cc(OS(=O)(=O)O)o1 + [H] | 121.2
- bromo: O=S(=O)(O)Oc1ccc(Br)o1 | O=S(=O)(O)Oc1c[c]c(Br)o1 + [H] | 121.6
- methylsulfonyl: CS(=O)(=O)c1ccc(OS(=O)(=O)O)o1 | CS(=O)(=O)c1[c]cc(OS(=O)(=O)O)o1 + [H] | 122.0